One bond to hydrogen stretched or pressed: calculated positions (Å) and forces (eV/Å, ±0.009); atoms in the order of the SMILES, hydrogens last

molecule                         bond     relaxed length (Å)  length (Å)  force on H, away from its neighbour (eV/Å)  energy above the relaxed shape (eV)
C=C[C@@H](S)C[C@H](C=C)c1ccncc1  C13–H28  1.083               0.953       6.634                                       0.379
C/N=C(\C[Si](C)(C)C)c1ccco1      C7–H24   1.091               1.309       -3.931                                      0.525

C=C[C@@H](S)C[C@H](C=C)c1ccncc1

Positions:
C1 -1.032 2.802 -0.759
C2 -0.030 2.588 0.094
C3 1.097 1.646 -0.176
S4 2.689 2.545 -0.209
C5 1.233 0.574 0.904
C6 0.002 -0.340 0.992
C7 0.195 -1.363 2.077
C8 -0.557 -1.441 3.172
C9 -0.293 -1.023 -0.324
C10 0.670 -1.767 -1.002
C11 0.333 -2.384 -2.200
N12 -0.878 -2.314 -2.761
C13 -1.796 -1.601 -2.105
C14 -1.555 -0.946 -0.903
H15 -1.078 2.286 -1.709
H16 -1.827 3.497 -0.527
H17 0.009 3.114 1.041
H18 0.957 1.171 -1.147
H19 2.333 3.439 -1.139
H20 2.125 -0.026 0.704
H21 1.384 1.052 1.874
H22 -0.864 0.273 1.252
H23 1.008 -2.069 1.931
H24 -0.375 -2.194 3.926
H25 -1.377 -0.755 3.340
H26 1.676 -1.870 -0.617
H27 1.071 -2.964 -2.738
H28 -2.657 -1.555 -2.510
H29 -2.344 -0.381 -0.426

Forces:
C1 0.002 0.009 0.036
C2 0.010 -0.016 -0.025
C3 -0.005 0.015 -0.028
S4 -0.007 0.007 -0.007
C5 -0.009 -0.027 -0.007
C6 0.010 -0.001 0.019
C7 0.011 0.010 -0.021
C8 -0.009 -0.012 0.022
C9 -0.018 0.028 0.037
C10 0.004 -0.006 -0.021
C11 0.005 -0.028 -0.020
N12 0.141 -0.028 0.022
C13 5.745 -0.239 2.795
C14 0.124 -0.047 0.006
H15 0.000 0.002 -0.002
H16 0.007 -0.010 -0.012
H17 -0.007 0.003 0.006
H18 -0.003 0.006 0.020
H19 0.004 -0.007 0.008
H20 -0.006 0.010 0.005
H21 0.000 0.004 0.005
H22 0.006 -0.005 -0.005
H23 -0.001 0.000 0.000
H24 0.001 0.010 -0.005
H25 0.003 0.003 -0.004
H26 -0.013 -0.001 0.003
H27 -0.001 0.008 0.008
H28 -5.990 0.306 -2.836
H29 -0.007 0.008 0.003

C/N=C(\C[Si](C)(C)C)c1ccco1

Positions:
C1 0.169 3.146 0.059
N2 -0.385 2.172 0.983
C3 -0.773 1.045 0.513
C4 -0.674 0.574 -0.905
Si5 0.846 -0.514 -1.228
C6 0.771 -2.054 -0.180
C7 2.410 0.423 -0.822
C8 0.824 -0.971 -3.039
C9 -1.322 0.100 1.490
C10 -1.312 0.077 2.852
C11 -1.992 -1.116 3.238
C12 -2.366 -1.727 2.086
O13 -1.968 -1.003 1.009
H14 -0.579 3.468 -0.670
H15 0.489 4.019 0.622
H16 1.028 2.759 -0.492
H17 -0.645 1.421 -1.591
H18 -1.547 -0.031 -1.155
H19 -0.125 -2.638 -0.392
H20 0.767 -1.815 0.885
H21 1.641 -2.683 -0.379
H22 3.274 -0.237 -0.912
H23 2.386 0.803 0.200
H24 2.598 1.436 -1.630
H25 -0.081 -1.524 -3.295
H26 0.865 -0.083 -3.672
H27 1.679 -1.599 -3.290
H28 -0.867 0.827 3.479
H29 -2.180 -1.473 4.236
H30 -2.900 -2.635 1.870

Forces:
C1 0.046 0.007 -0.001
N2 -0.014 -0.008 -0.015
C3 0.013 0.006 0.015
C4 -0.005 -0.003 0.004
Si5 -0.063 0.134 -0.166
C6 0.064 -0.009 0.030
C7 0.444 2.587 -2.121
C8 -0.003 0.012 0.007
C9 0.001 0.019 -0.007
C10 0.019 0.013 0.012
C11 -0.013 -0.018 0.042
C12 -0.013 -0.015 -0.041
O13 -0.008 -0.029 0.023
H14 -0.011 0.006 0.000
H15 -0.012 -0.014 -0.007
H16 -0.022 0.010 0.019
H17 0.009 -0.002 -0.005
H18 0.004 -0.003 0.001
H19 -0.003 0.018 -0.008
H20 -0.003 -0.006 0.000
H21 -0.013 0.005 0.006
H22 0.060 0.152 -0.122
H23 0.043 0.180 -0.082
H24 -0.540 -3.042 2.431
H25 -0.007 -0.008 0.001
H26 0.002 -0.008 0.018
H27 0.012 -0.009 -0.009
H28 -0.004 -0.002 -0.007
H29 0.005 0.010 -0.025
H30 0.009 0.016 0.007